**Bond strengths, computed (gas phase, 298.15 K, machine-learned potential, ±2 kJ/mol)**

CCC1CC(N(C)C)CO1:

bond	radicals formed	bond dissociation enthalpy (kJ/mol)
C-C	methyl radical ([CH3]) + [CH2]C1CC(N(C)C)CO1	380.4
C-C	ethyl radical ([CH2]C) + CN(C)C1C[CH]OC1	357.0
C-N	CCC1C[CH]CO1 + C[N]C	325.3
C-N	CCC1CC([N]C)CO1 + methyl radical ([CH3])	326.8
C-H	[CH2]CC1CC(N(C)C)CO1 + hydrogen atom ([H])	425.9
C-H	C[CH]C1CC(N(C)C)CO1 + hydrogen atom ([H])	418.6
C-H	CC[C]1CC(N(C)C)CO1 + hydrogen atom ([H])	389.6
C-H	CCC1[CH]C(N(C)C)CO1 + hydrogen atom ([H])	416.4
C-H	CCC1C[C](N(C)C)CO1 + hydrogen atom ([H])	383.4
C-H	[CH2]N(C)C1COC(CC)C1 + hydrogen atom ([H])	390.5
C-H	CCC1CC(N(C)C)[CH]O1 + hydrogen atom ([H])	392.0

O=S(=O)(NC1CCCC1)c1cccc2ccccc12:

bond	radicals formed	bond dissociation enthalpy (kJ/mol)
N-S	O=[S](=O)c1cccc2ccccc12 + [NH]C1CCCC1	319.9
C-N	[NH]S(=O)(=O)c1cccc2ccccc12 + [CH]1CCCC1	369.7
C-S	O=[S](=O)NC1CCCC1 + [c]1cccc2ccccc12	353.6
N-H	O=S(=O)([N]C1CCCC1)c1cccc2ccccc12 + hydrogen atom ([H])	420.8
C-H	O=S(=O)(N[C]1CCCC1)c1cccc2ccccc12 + hydrogen atom ([H])	394.7
C-H	O=S(=O)(NC1[CH]CCC1)c1cccc2ccccc12 + hydrogen atom ([H])	408.3
C-H	O=S(=O)(NC1C[CH]CC1)c1cccc2ccccc12 + hydrogen atom ([H])	406.9
C-H	O=S(=O)(NC1CCCC1)c1[c]ccc2ccccc12 + hydrogen atom ([H])	479.0
C-H	O=S(=O)(NC1CCCC1)c1c[c]cc2ccccc12 + hydrogen atom ([H])	474.1
C-H	O=S(=O)(NC1CCCC1)c1cc[c]c2ccccc12 + hydrogen atom ([H])	473.3
C-H	O=S(=O)(NC1CCCC1)c1cccc2[c]cccc12 + hydrogen atom ([H])	473.4
C-H	O=S(=O)(NC1CCCC1)c1cccc2c[c]ccc12 + hydrogen atom ([H])	472.7
C-H	O=S(=O)(NC1CCCC1)c1cccc2cc[c]cc12 + hydrogen atom ([H])	471.7
C-H	O=S(=O)(NC1CCCC1)c1cccc2ccc[c]c12 + hydrogen atom ([H])	469.7

SCc1nc(Cl)c[nH]1:

bond	radicals formed	bond dissociation enthalpy (kJ/mol)
C-S	sulfanyl radical ([SH]) + [CH2]c1nc(Cl)c[nH]1	262.3
C-C	[CH2]S + Clc1c[nH][c]n1	436.8
C-Cl	SCc1n[c]c[nH]1 + chlorine atom ([Cl])	419.1
S-H	[S]Cc1nc(Cl)c[nH]1 + hydrogen atom ([H])	365.0
C-H	S[CH]c1nc(Cl)c[nH]1 + hydrogen atom ([H])	356.0
C-H	SCc1nc(Cl)[c][nH]1 + hydrogen atom ([H])	510.6
N-H	SCC1=NC(Cl)=C[N]1 + hydrogen atom ([H])	382.2

CC(C)(C)N1CCN(C(C)(C)C)CC1:

bond	radicals formed	bond dissociation enthalpy (kJ/mol)
C-C	methyl radical ([CH3]) + C[C](C)N1CCN(C(C)(C)C)CC1	338.4
C-N	tert-butyl radical (C[C](C)C) + CC(C)(C)N1CC[N]CC1	319.1
C-H	[CH2]C(C)(C)N1CCN(C(C)(C)C)CC1 + hydrogen atom ([H])	423.8
C-H	CC(C)(C)N1[CH]CN(C(C)(C)C)CC1 + hydrogen atom ([H])	385.9

Nc1ccc(C(=O)O)o1:

bond	radicals formed	bond dissociation enthalpy (kJ/mol)
C-N	amino radical ([NH2]) + O=C(O)c1cc[c]o1	474.1
C-C	Nc1cc[c]o1 + O=[C]O	484.6
C-O	Nc1ccc([C]=O)o1 + hydroxyl radical ([OH])	449.7
N-H	[NH]c1ccc(C(=O)O)o1 + hydrogen atom ([H])	338.3
C-H	Nc1[c]cc(C(=O)O)o1 + hydrogen atom ([H])	506.1
C-H	Nc1c[c]c(C(=O)O)o1 + hydrogen atom ([H])	503.6
O-H	Nc1ccc(C([O])=O)o1 + hydrogen atom ([H])	459.9

O=C(c1ccc([N+](=O)[O-])cc1)C1CC1:

bond	radicals formed	bond dissociation enthalpy (kJ/mol)
C-C	O=[C]C1CC1 + O=[N+]([O-])c1cc[c]cc1	408.6
C-C	O=[C]c1ccc([N+](=O)[O-])cc1 + [CH]1CC1	404.2
C-H	O=C(c1[c]cc([N+](=O)[O-])cc1)C1CC1 + hydrogen atom ([H])	468.2
C-H	O=C(c1c[c]c([N+](=O)[O-])cc1)C1CC1 + hydrogen atom ([H])	483.4
C-H	O=C([C]1CC1)c1ccc([N+](=O)[O-])cc1 + hydrogen atom ([H])	436.7
C-H	O=C(c1ccc([N+](=O)[O-])cc1)C1[CH]C1 + hydrogen atom ([H])	457.7
C-N	O=C(c1cc[c]cc1)C1CC1 + O=[N+][O-]	304.3